# Reaction thermochemistry (calculated, isolated molecules, 298.15 K, machine-learned potential, ±3 kJ/mol)

reaction	type	reaction enthalpy (kJ/mol)	ΔG (kJ/mol)
C=CC(O)=CC(=O)CCC + BrBr (bromine) -> CCCC(=O)C=C(O)C(Br)CBr	addition of bromine to the C=C bond	-102.3	-56.1